**Isomers (computed, gas phase, 298.15 K)**

C12H17NO (±0.2 kcal/mol):

| isomer | relative enthalpy (kcal/mol) |
| --- | --- |
| COc1ccc([C@@H]2C[C@H]2N(C)C)cc1 | 0.0 |
| COc1ccc([C@@H]2C[C@@H]2N(C)C)cc1 | 0.2 |

C9H11NO (±0.2 kcal/mol):

| isomer | relative enthalpy (kcal/mol) |
| --- | --- |
| C=CO[C@@H](C#N)/C=C/C(=C)C | 0.0 |
| C=CO[C@@H](C#N)/C=C\C(=C)C | 2.9 |

C8H12O6 (±0.6 kcal/mol):

| isomer | relative enthalpy (kcal/mol) |
| --- | --- |
| CC(=O)OC[C@@H](CC(=O)O)OC(C)=O | 0.0 |
| CC(=O)CCOC(=O)OCOC(C)=O | 18.4 |

C6H10N4O3S2 (±0.2 kcal/mol):

| isomer | relative enthalpy (kcal/mol) |
| --- | --- |
| CS(=O)(=O)[C@@H]1CC[C@H](Nc2nnns2)O1 | 0.0 |
| CS(=O)(=O)[C@@H]1CC[C@@H](Nc2nnns2)O1 | 2.6 |

C6H13BrS (±0.4 kcal/mol):

| isomer | relative enthalpy (kcal/mol) |
| --- | --- |
| CC(C)(C)[C@@H](Br)CS | 0.0 |
| CC(C)[C@@H](Br)CCS | 0.3 |
| CSC[C@@H](Br)C(C)C | 2.5 |
| CC(C)(C)CSCBr | 3.3 |
| CC(C)CC[C@@H](S)Br | 3.5 |
| CCCC[C@@H](Br)SC | 4.7 |
| CSCCCCCBr | 6.6 |

C17H18O (±0.3 kcal/mol):

| isomer | relative enthalpy (kcal/mol) |
| --- | --- |
| C=C[C@@H](C[C@H](C=C)c1ccco1)c1ccccc1 | 0.0 |
| C=C[C@H](C[C@H](C=C)c1ccccc1)c1ccco1 | 0.4 |

C6H9ClO4 (±0.5 kcal/mol):

| isomer | relative enthalpy (kcal/mol) |
| --- | --- |
| C[C@@H](CCl)OC(=O)CC(=O)O | 0.0 |
| CC(=O)OCC[C@@H](Cl)C(=O)O | 1.3 |
| COC(=O)COC(=O)CCCl | 13.4 |
| O=C(CCO)OC(=O)CCCl | 14.0 |
| COCC(=O)OC(=O)CCCl | 27.4 |

C7H9BrO (±0.4 kcal/mol):

| isomer | relative enthalpy (kcal/mol) |
| --- | --- |
| CC(=O)C1=CCC[C@@H]1Br | 0.0 |
| OC/C=C/C=C/C=C\Br | 32.1 |
| C#CCC[C@@H](Br)C(C)=O | 32.7 |
| CC#CCC[C@@H](Br)C=O | 35.7 |
| C#CC[C@@H](CBr)CC=O | 38.0 |
| C=C/C=C\OCC(=C)Br | 42.8 |